# Calculated isomers (isolated molecules, 298.15 K)

## C11H17N6OPS (±0.3 kcal/mol)

isomer	enthalpy above the lowest of these (kcal/mol)
CN(CP(C)C)[C@]1(S)CCN1/C(C#N)=N/c1cnon1	0.0
CN(CP(C)C)[C@]1(S)CCN1/C(C#N)=N\c1cnon1	2.1

## C11H12O2 (±0.2 kcal/mol)

isomer	enthalpy above the lowest of these (kcal/mol)
CC(=O)[C@H]1O[C@@H]1c1ccc(C)cc1	0.0
CC(=O)[C@H]1O[C@H]1c1ccc(C)cc1	1.5

## C8H14BNO2 (±0.2 kcal/mol)

isomer	enthalpy above the lowest of these (kcal/mol)
CN(C)[C@@H]1C=C[C@H](B(O)O)C=C1	0.0
CN(C)[C@@H]1C=C[C@@H](B(O)O)C=C1	5.5

## C9H13NS (±0.5 kcal/mol)

isomer	enthalpy above the lowest of these (kcal/mol)
CC(C)(C)c1cnccc1S	0.0
CSc1ccccc1N(C)C	10.2
NC[C@H]1CC[C@@H]1c1cccs1	19.8
CN(C)c1cscc1C1CC1	32.7
C=C[C@H](N/C=C\C#CC)SC	61.4

## C11H10N2O5 (±0.8 kcal/mol)

isomer	enthalpy above the lowest of these (kcal/mol)
NC(=O)/C(O)=C/C(=O)Cc1ccc([N+](=O)[O-])cc1	0.0
COC(=O)CC(=O)/N=C/c1ccc([N+](=O)[O-])cc1	15.4
COC(=O)/C=N\C(=O)Cc1ccc([N+](=O)[O-])cc1	21.7

## C15H26F2N2O2 (±0.3 kcal/mol)

isomer	enthalpy above the lowest of these (kcal/mol)
CC(=O)N[C@H]1CCC[C@](C(F)F)([C@H](O)[C@H]2CCCNC2)C1	0.0
CC(=O)N[C@H]1CCC[C@](C(F)F)([C@@H](O)[C@H]2CCCNC2)C1	0.5

## C5H9NO4S (±0.5 kcal/mol)

isomer	enthalpy above the lowest of these (kcal/mol)
C[S@](=O)[C@@H](CC(N)=O)C(=O)O	0.0
N#CCCCCOS(=O)(=O)O	15.2

## C9H16OS (±0.2 kcal/mol)

isomer	enthalpy above the lowest of these (kcal/mol)
C=C[C@H](OC/C=C\S)C(C)C	0.0
C=C[C@H](OC/C=C/S)C(C)C	0.7